## Calculated conformers (gas phase, atoms numbered as in the SMILES, hydrogens last, ±0.1 kcal/mol)

### COC(=O)c1nccnc1OCc1ncnc([N+](=O)[O-])n1

conformer  shape                                                                                             relative energy (kcal/mol)
1          C1-O2-C3-O4 2°; O2-C3-C5-N6 47°; N9-C10-O11-C12 -1°; C10-O11-C12-C13 -69°; O11-C12-C13-N14 172°   0.00
2          C1-O2-C3-O4 2°; O2-C3-C5-N6 45°; N9-C10-O11-C12 -3°; C10-O11-C12-C13 -71°; O11-C12-C13-N14 -8°    0.39
3          C1-O2-C3-O4 -2°; O2-C3-C5-N6 127°; N9-C10-O11-C12 0°; C10-O11-C12-C13 70°; O11-C12-C13-N14 -172°  0.86
4          C1-O2-C3-O4 1°; O2-C3-C5-N6 -122°; N9-C10-O11-C12 -4°; C10-O11-C12-C13 -71°; O11-C12-C13-N14 -6°  0.87
5          C1-O2-C3-O4 5°; O2-C3-C5-N6 -117°; N9-C10-O11-C12 2°; C10-O11-C12-C13 170°; O11-C12-C13-N14 161°  2.19

### COc1cc(F)cc(O)n1

conformer  shape                                  relative energy (kcal/mol)
1          C1-O2-C3-C4 -180°; C7-C8-O9-H16 -180°  0.00
2          C1-O2-C3-C4 0°; C7-C8-O9-H16 -180°     2.65
3          C1-O2-C3-C4 180°; C7-C8-O9-H16 0°      3.86

### C=C[C@H](C[C@H](C=C)NC(C)=O)[S@@](C)=O

conformer  shape                                                                                                                      relative energy (kcal/mol)
1          C1-C2-C3-C4 -123°; C2-C3-C4-C5 84°; C3-C4-C5-C6 -172°; C4-C5-C6-C7 -5°; C4-C5-N8-C9 -103°                                  0.00
2          C1-C2-C3-C4 -122°; C2-C3-C4-C5 155°; C3-C4-C5-C6 -173°; C4-C5-C6-C7 117°; C4-C5-N8-C9 -89°                                 0.42
3          C1-C2-C3-C4 -141°; C2-C3-C4-C5 177°; C3-C4-C5-C6 96°; C4-C5-C6-C7 101°; C4-C5-N8-C9 -76°; hydrogen bond N8-H···O14 2.06 Å  1.26
4          C1-C2-C3-C4 -140°; C2-C3-C4-C5 -176°; C3-C4-C5-C6 -60°; C4-C5-C6-C7 -88°; C4-C5-N8-C9 -76°                                 1.38
5          C1-C2-C3-C4 40°; C2-C3-C4-C5 154°; C3-C4-C5-C6 -174°; C4-C5-C6-C7 117°; C4-C5-N8-C9 -92°                                   1.98

### C=C[C@H](C[C@H](C=C)NC(C)=O)[S@](C)=O

conformer  shape                                                                                                                     relative energy (kcal/mol)
1          C1-C2-C3-C4 -112°; C2-C3-C4-C5 81°; C3-C4-C5-C6 -170°; C4-C5-C6-C7 -6°; C4-C5-N8-C9 -104°                                 0.00
2          C1-C2-C3-C4 40°; C2-C3-C4-C5 130°; C3-C4-C5-C6 -180°; C4-C5-C6-C7 3°; C4-C5-N8-C9 -153°; hydrogen bond N8-H···O14 1.93 Å  0.65
3          C1-C2-C3-C4 -1°; C2-C3-C4-C5 -179°; C3-C4-C5-C6 -70°; C4-C5-C6-C7 -12°; C4-C5-N8-C9 -78°                                  1.88
4          C1-C2-C3-C4 35°; C2-C3-C4-C5 88°; C3-C4-C5-C6 72°; C4-C5-C6-C7 6°; C4-C5-N8-C9 -71°                                       2.28
5          C1-C2-C3-C4 -126°; C2-C3-C4-C5 162°; C3-C4-C5-C6 -62°; C4-C5-C6-C7 112°; C4-C5-N8-C9 65°                                  2.44

### COC(=O)C[C@@H](C=O)CCl

conformer  shape                                                                                     relative energy (kcal/mol)
1          C1-O2-C3-O4 0°; O2-C3-C5-C6 173°; C3-C5-C6-C7 167°; C5-C6-C7-O8 -14°; C5-C6-C9-Cl10 -63°  0.00
2          C1-O2-C3-O4 -1°; O2-C3-C5-C6 -157°; C3-C5-C6-C7 70°; C5-C6-C7-O8 -7°; C5-C6-C9-Cl10 -63°  0.61
3          C1-O2-C3-O4 0°; O2-C3-C5-C6 173°; C3-C5-C6-C7 -60°; C5-C6-C7-O8 -20°; C5-C6-C9-Cl10 66°   0.89
4          C1-O2-C3-O4 0°; O2-C3-C5-C6 -176°; C3-C5-C6-C7 71°; C5-C6-C7-O8 122°; C5-C6-C9-Cl10 65°   1.02
5          C1-O2-C3-O4 -1°; O2-C3-C5-C6 -169°; C3-C5-C6-C7 65°; C5-C6-C7-O8 21°; C5-C6-C9-Cl10 176°  1.42

### NCOC(=O)[C@@H](O)S

conformer  shape                                                                                                                     relative energy (kcal/mol)
1          H9-N1-C2-O3 61°; N1-C2-O3-C4 -174°; C2-O3-C4-O5 -4°; O3-C4-C6-O7 154°; C4-C6-O7-H14 28°; hydrogen bond O7-H···O5 2.14 Å   0.00
2          H9-N1-C2-O3 -62°; N1-C2-O3-C4 -178°; C2-O3-C4-O5 -2°; O3-C4-C6-O7 164°; C4-C6-O7-H14 28°; hydrogen bond O7-H···O5 2.14 Å  0.75
3          H9-N1-C2-O3 63°; N1-C2-O3-C4 -177°; C2-O3-C4-O5 -3°; O3-C4-C6-O7 167°; C4-C6-O7-H14 20°; hydrogen bond O7-H···O5 2.08 Å   0.87
4          H9-N1-C2-O3 -62°; N1-C2-O3-C4 -174°; C2-O3-C4-O5 0°; O3-C4-C6-O7 -44°; C4-C6-O7-H14 51°                                   2.39
5          H9-N1-C2-O3 63°; N1-C2-O3-C4 -177°; C2-O3-C4-O5 0°; O3-C4-C6-O7 -46°; C4-C6-O7-H14 60°                                    2.62